**Calculated electron affinities of radicals (isolated molecules, 298.15 K, machine-learned potential, ±0.5 kcal/mol)**

radical: anion; electron affinity (kcal/mol)
CN(C)N1CC[C](S(C)(=O)=O)CC1=O: CN(C)N1CC[C-](S(C)(=O)=O)CC1=O; 51.0
[CH2]S(=O)(=O)C1CCN(N(C)C)C(=O)C1: [CH2-]S(=O)(=O)C1CCN(N(C)C)C(=O)C1; 59.9
CN(C)N1CCC(S(C)(=O)=O)[CH]C1=O: CN(C)N1CCC(S(C)(=O)=O)[CH-]C1=O; 53.7
CN(C)N1CCC([S])CC1=O: CN(C)N1CCC([S-])CC1=O; 58.5
CN(C)N1CCC(S)[CH]C1=O: CN(C)N1CCC(S)[CH-]C1=O; 44.3
CN(C)N1CCC(c2ccccc2)[CH]C1=O: CN(C)N1CCC(c2ccccc2)[CH-]C1=O; 39.9
CN1CC[C](C#N)CC1=O: CN1CC[C-](C#N)CC1=O; 39.2
CN1CCC(C#N)[CH]C1=O: CN1CCC(C#N)[CH-]C1=O; 46.8
CN1CCC(C(F)(F)F)[CH]C1=O: CN1CCC(C(F)(F)F)[CH-]C1=O; 43.3
CN1CCC(C[O])CC1=O: CN1CCC(C[O-])CC1=O; 51.8
CN1CCC(CO)[CH]C1=O: CN1CCC(CO)[CH-]C1=O; 40.5
CN1CCC(Cc2ccccc2)[CH]C1=O: CN1CCC(Cc2ccccc2)[CH-]C1=O; 36.3
CN1CCC(F)[CH]C1=O: CN1CCC(F)[CH-]C1=O; 47.1